# Geometry of CCN1[C@@H](O[C@@H]([N+](=O)[O-])C(C)(C)C)OC[C@H]2CNCC[C@@H]21, C14H27N3O4 (calculated, isolated molecules, Å, at the energy minimum)

48
CCN1[C@@H](O[C@@H]([N+](=O)[O-])C(C)(C)C)OC[C@H]2CNCC[C@@H]21
C -0.08 1.26 1.15
H -0.19 4.19 2.69
H 1.38 -1.56 -3.24
H -0.43 3.67 -0.16
H -1.49 -1.21 -4.27
H -2.32 2.83 1.24
H -1.70 0.77 2.48
C -1.28 -0.89 -3.25
H -0.39 1.65 3.26
C -0.97 1.57 2.34
C 0.70 -2.41 -3.20
H 1.20 -3.24 -2.70
H -0.64 -0.01 -3.28
C 1.68 2.04 -0.37
O -2.16 -0.51 -0.31
H 0.34 -2.42 -0.58
C -0.21 -1.62 -1.07
H 0.55 -2.35 2.59
O -1.73 -2.47 0.51
H -2.49 -3.02 -2.00
H 1.62 2.45 1.74
H 2.52 2.71 -0.54
H -0.74 1.21 0.28
H 0.87 4.54 0.63
H 1.97 -2.04 3.60
H -1.08 -4.07 -1.89
C 0.17 3.71 0.75
H 1.95 -1.18 0.15
C 1.35 -0.27 0.03
C 0.92 2.38 0.89
H -2.28 3.18 2.96
H 2.31 0.15 2.43
N 0.57 -0.06 1.21
H 0.77 0.03 3.27
H 0.48 -2.72 -4.23
C -0.61 -2.04 -2.50
N -1.47 -1.51 -0.20
H -2.23 -0.61 -2.78
O 2.26 0.73 -0.29
H -1.70 -3.60 -3.47
H 2.16 -2.30 1.88
C 1.52 -1.85 2.63
C 1.34 -0.36 2.43
C -1.66 2.91 2.11
O 0.48 -0.44 -1.09
N -0.73 4.01 1.85
H 1.01 2.09 -1.23
C -1.53 -3.26 -2.45

Rotational constants (GHz): 0.484, 0.221, 0.218